## Isomers, computed (gas phase, 298.15 K)

### C7H15F2N3 (±2 kJ/mol)

isomer: enthalpy above the lowest of these (kJ/mol)
CN[C@H]1N[C@](N)(C(F)F)C[C@@H]1C: 0
NC[C@H]1CC[C@](NN)(C(F)F)C1: 90

### C10H10FNO (±1 kJ/mol)

Fc1ccc(N2C[C@H]2[C@H]2CO2)cc1: 0
Fc1ccc(N2C[C@H]2[C@@H]2CO2)cc1: 5

### C15H14N2O (±3 kJ/mol)

Nc1ccc(/C=N/C(=O)Cc2ccccc2)cc1: 0
Nc1ccc(CC(=O)/N=C/c2ccccc2)cc1: 6
N#C[C@H](COc1ccccc1)c1ccc(N)cc1: 50
COc1ccc([C@H](C#N)Cc2ccncc2)cc1: 74
Nc1ccc(/C=C/[C@H](C=O)c2ccncc2)cc1: 82
C=CO[C@H](/C=C/c1ccncc1)c1ccncc1: 176